Interaction energies of C=NC(=O)CCl and C=O, O···C, computed (gas phase, molecules kept rigid in the shapes that they have in contact, zero with the same shapes far apart, ±0.1 kcal/mol):

distance (Å)	energy (kcal/mol)
2.45	-2.9
2.65	-4.5
2.85	-4.9
3.05	-4.7
3.25	-4.2
3.55	-3.4
3.85	-2.7
4.35	-1.8
4.85	-1.2
5.85	-0.6
6.85	-0.4
8.85	-0.2